Conformers of NC/C(=N/O)C(F)(F)F (computed, gas phase, atoms numbered as in the SMILES, hydrogens last, ±0.4 kJ/mol)

conformer: shape, ΔE (kJ/mol)
- 1: H10-N1-C2-C3 -59°; N1-C2-C3-N4 -1°; C3-N4-O5-H14 -180°; C2-C3-C6-F7 1°, 0.0
- 2: H10-N1-C2-C3 -76°; N1-C2-C3-N4 107°; C3-N4-O5-H14 180°; C2-C3-C6-F7 -125°, 3.3
- 3: H10-N1-C2-C3 -161°; N1-C2-C3-N4 114°; C3-N4-O5-H14 179°; C2-C3-C6-F7 -1°, 5.0
- 4: H10-N1-C2-C3 -60°; N1-C2-C3-N4 54°; C3-N4-O5-H14 179°; C2-C3-C6-F7 118°, 13.3